Geometry of OB(O)[C@H]1CC[C@@H](S)CC1, C6H13BO2S (computed, gas phase, Å, at the energy minimum)

23
OB(O)[C@H]1CC[C@@H](S)CC1 C6H13BO2S
O 3.1540 -0.6196 -1.0711
C 0.9222 0.5407 0.6409
B 1.8484 -0.6038 -1.4612
H 3.7480 -0.6004 -1.8245
H -0.8492 0.2895 -1.5046
H 0.8454 1.4898 0.1041
S -2.0227 2.0575 0.4004
H 0.6576 -0.5494 -3.0050
C -0.1198 0.5114 1.7525
C -0.6982 -0.6116 -0.9000
C -1.7398 -0.6421 0.2149
H -2.2492 0.3507 2.0453
O 1.5936 -0.5712 -2.8049
H -0.8619 -1.4703 -1.5566
C -1.5510 0.4920 1.2214
H 1.9230 0.4973 1.0702
H 0.0150 1.3593 2.4262
H -1.8391 2.8450 1.4657
H 0.0204 -0.3967 2.3488
H -1.6428 -1.5841 0.7621
C 0.7295 -0.6207 -0.3475
H 0.8660 -1.5519 0.2202
H -2.7494 -0.6113 -0.1974

Rotational constants (GHz): 2.084, 0.624, 0.585